**Bond strengths (computed, isolated molecules, 298.15 K, machine-learned potential, ±2 kJ/mol)**

CC(C[N+](=O)[O-])[N+](=O)[O-]

bond: radicals formed; bond dissociation enthalpy (kJ/mol)
C-C: methyl radical ([CH3]) + O=[N+]([O-])[CH]C[N+](=O)[O-]; 376.4
C-C: C[CH][N+](=O)[O-] + [CH2][N+](=O)[O-]; 348.9
C-H: [CH2]C(C[N+](=O)[O-])[N+](=O)[O-] + hydrogen atom ([H]); 432.6
C-H: C[C](C[N+](=O)[O-])[N+](=O)[O-] + hydrogen atom ([H]); 393.3
C-H: CC([CH][N+](=O)[O-])[N+](=O)[O-] + hydrogen atom ([H]); 412.3
C-N: [CH2]C(C)[N+](=O)[O-] + O=[N+][O-]; 245.9
C-N: C[CH]C[N+](=O)[O-] + O=[N+][O-]; 242.1

CSC1CCSCS1

C-S: methyl radical ([CH3]) + [S]C1CCSCS1; 300.7
C-S: C[S] + [CH]1CCSCS1; 277.6
C-H: [CH2]SC1CCSCS1 + hydrogen atom ([H]); 395.6
C-H: CS[C]1CCSCS1 + hydrogen atom ([H]); 369.0
C-H: CSC1[CH]CSCS1 + hydrogen atom ([H]); 409.2
C-H: CSC1C[CH]SCS1 + hydrogen atom ([H]); 386.7
C-H: CSC1CCS[CH]S1 + hydrogen atom ([H]); 370.8